## Bond dissociation enthalpies (computed, gas phase, 298.15 K, some bonds left out, ±0.03 eV)

### N#Cc1ccc(C=CO)cc1

bond: radicals formed; bond dissociation enthalpy (eV)
C-C: [C]#N + OC=Cc1cc[c]cc1; 5.817
C-C: N#Cc1cc[c]cc1 + [CH]=CO; 5.126
C-H: N#Cc1[c]cc(C=CO)cc1 + hydrogen atom, [H]; 4.957
C-H: N#Cc1c[c]c(C=CO)cc1 + hydrogen atom, [H]; 4.747
C-O: [CH]=Cc1ccc(C#N)cc1 + hydroxyl radical, [OH]; 4.740
C-H: N#Cc1ccc(C=[C]O)cc1 + hydrogen atom, [H]; 4.735
C-H: N#Cc1ccc([C]=CO)cc1 + hydrogen atom, [H]; 4.576
O-H: N#Cc1ccc(C=C[O])cc1 + hydrogen atom, [H]; 3.378

### CC1C2C=CC12

C-H: CC1[C]2C=CC21 + hydrogen atom, [H]; 4.858
C-H: CC1C2[C]=CC12 + hydrogen atom, [H]; 4.751
C-H: C[C]1C2C=CC12 + hydrogen atom, [H]; 4.529
C-H: [CH2]C1C2C=CC12 + hydrogen atom, [H]; 4.268
C-C: methyl radical, [CH3] + [CH]1C2C=CC12; 4.209

### CN(COc1cccc([Si](C)(C)C)c1)C1CCNC(OCCO)S1

C-H: CN(COc1[c]ccc([Si](C)(C)C)c1)C1CCNC(OCCO)S1 + hydrogen atom, [H]; 4.951
C-H: CN(COc1c[c]cc([Si](C)(C)C)c1)C1CCNC(OCCO)S1 + hydrogen atom, [H]; 4.850
C-H: CN(COc1cc[c]c([Si](C)(C)C)c1)C1CCNC(OCCO)S1 + hydrogen atom, [H]; 4.837
C-H: CN(COc1[c]c([Si](C)(C)C)ccc1)C1CCNC(OCCO)S1 + hydrogen atom, [H]; 4.756
O-H: CN(COc1cccc([Si](C)(C)C)c1)C1CCNC(OCC[O])S1 + hydrogen atom, [H]; 4.623
C-Si: CN(COc1c[c]ccc1)C1CCNC(OCCO)S1 + C[Si](C)C; 4.506
C-O: CN(C[O])C1CCNC(OCCO)S1 + C[Si](C)(C)c1c[c]ccc1; 4.419
C-H: [CH2][Si](C)(C)c1cccc(OCN(C)C2CCNC(OCCO)S2)c1 + hydrogen atom, [H]; 4.372
C-H: CN(COc1cccc([Si](C)(C)C)c1)C1[CH]CNC(OCCO)S1 + hydrogen atom, [H]; 4.251
C-H: CN(COc1cccc([Si](C)(C)C)c1)C1C[CH]NC(OCCO)S1 + hydrogen atom, [H]; 4.202
C-H: CN(COc1cccc([Si](C)(C)C)c1)C1CCNC(O[CH]CO)S1 + hydrogen atom, [H]; 4.195
N-H: CN(COc1cccc([Si](C)(C)C)c1)C1CC[N]C(OCCO)S1 + hydrogen atom, [H]; 4.157
C-O: [CH2]COC1NCCC(N(C)COc2cccc([Si](C)(C)C)c2)S1 + hydroxyl radical, [OH]; 4.143
C-H: CN([CH]Oc1cccc([Si](C)(C)C)c1)C1CCNC(OCCO)S1 + hydrogen atom, [H]; 4.040
C-H: CN(COc1cccc([Si](C)(C)C)c1)C1CCNC(OC[CH]O)S1 + hydrogen atom, [H]; 4.037
C-H: [CH2]N(COc1cccc([Si](C)(C)C)c1)C1CCNC(OCCO)S1 + hydrogen atom, [H]; 3.977
C-H: CN(COc1cccc([Si](C)(C)C)c1)C1CCN[C](OCCO)S1 + hydrogen atom, [H]; 3.976
C-Si: CN(COc1cccc([Si](C)C)c1)C1CCNC(OCCO)S1 + methyl radical, [CH3]; 3.918
C-C: [CH2]OC1NCCC(N(C)COc2cccc([Si](C)(C)C)c2)S1 + [CH2]O; 3.782
C-H: CN(COc1cccc([Si](C)(C)C)c1)[C]1CCNC(OCCO)S1 + hydrogen atom, [H]; 3.686
C-O: CN(COc1cccc([Si](C)(C)C)c1)C1CCN[CH]S1 + [O]CCO; 3.627
C-N: methyl radical, [CH3] + C[Si](C)(C)c1cccc(OC[N]C2CCNC(OCCO)S2)c1; 3.361
C-N: C[N]C1CCNC(OCCO)S1 + [CH2]Oc1cccc([Si](C)(C)C)c1; 3.310
C-N: C[N]COc1cccc([Si](C)(C)C)c1 + OCCOC1NCC[CH]S1; 3.234
C-O: [CH2]N(C)C1CCNC(OCCO)S1 + C[Si](C)(C)c1cccc([O])c1; 2.753

### COC(=O)C1CCC(=O)C(S(C)(=O)=O)C1

C-H: [CH2]S(=O)(=O)C1CC(C(=O)OC)CCC1=O + hydrogen atom, [H]; 4.538
C-O: methoxy radical, C[O] + CS(=O)(=O)C1CC([C]=O)CCC1=O; 4.375
C-H: [CH2]OC(=O)C1CCC(=O)C(S(C)(=O)=O)C1 + hydrogen atom, [H]; 4.334
C-H: COC(=O)C1[CH]CC(=O)C(S(C)(=O)=O)C1 + hydrogen atom, [H]; 4.320
C-H: COC(=O)C1[CH]C(S(C)(=O)=O)C(=O)CC1 + hydrogen atom, [H]; 4.257
C-H: COC(=O)C1CCC(=O)[C](S(C)(=O)=O)C1 + hydrogen atom, [H]; 4.072
C-C: CO[C]=O + CS(=O)(=O)C1C[CH]CCC1=O; 4.024
C-H: COC(=O)[C]1CCC(=O)C(S(C)(=O)=O)C1 + hydrogen atom, [H]; 3.997
C-H: COC(=O)C1C[CH]C(=O)C(S(C)(=O)=O)C1 + hydrogen atom, [H]; 3.936
C-O: methyl radical, [CH3] + CS(=O)(=O)C1CC(C([O])=O)CCC1=O; 3.840
C-S: COC(=O)C1CCC(=O)C([S](=O)=O)C1 + methyl radical, [CH3]; 3.193
C-S: COC(=O)C1C[CH]C(=O)CC1 + C[S](=O)=O; 2.735

### CC(c1ccncc1)C12CCCCC1NCCNC2

C-H: CC(c1[c]cncc1)C12CCCCC1NCCNC2 + hydrogen atom, [H]; 4.860
C-H: CC(c1c[c]ncc1)C12CCCCC1NCCNC2 + hydrogen atom, [H]; 4.641
C-H: [CH2]C(c1ccncc1)C12CCCCC1NCCNC2 + hydrogen atom, [H]; 4.395
C-H: CC(c1ccncc1)C12CC[CH]CC1NCCNC2 + hydrogen atom, [H]; 4.281
C-H: CC(c1ccncc1)C12C[CH]CCC1NCCNC2 + hydrogen atom, [H]; 4.278
C-H: CC(c1ccncc1)C12[CH]CCCC1NCCNC2 + hydrogen atom, [H]; 4.261
C-H: CC(c1ccncc1)C12CCC[CH]C1NCCNC2 + hydrogen atom, [H]; 4.239
C-C: C[CH]C12CCCCC1NCCNC2 + [c]1ccncc1; 4.234
N-H: CC(c1ccncc1)C12CCCCC1NCC[N]C2 + hydrogen atom, [H]; 4.129
N-H: CC(c1ccncc1)C12CCCCC1[N]CCNC2 + hydrogen atom, [H]; 4.085
C-H: CC(c1ccncc1)C12CCCCC1NC[CH]NC2 + hydrogen atom, [H]; 4.043
C-H: C[C](c1ccncc1)C12CCCCC1NCCNC2 + hydrogen atom, [H]; 4.041
C-H: CC(c1ccncc1)C12CCCCC1N[CH]CNC2 + hydrogen atom, [H]; 4.033
C-H: CC(c1ccncc1)C12[CH]NCCNC1CCCC2 + hydrogen atom, [H]; 4.023
C-H: CC(c1ccncc1)C12CCCC[C]1NCCNC2 + hydrogen atom, [H]; 3.936
C-C: methyl radical, [CH3] + [CH](c1ccncc1)C12CCCCC1NCCNC2; 3.292
C-C: C[CH]c1ccncc1 + C1CCC2NCCNC[C]2C1; 3.024

### CS(=O)(=O)c1ccc(C(N)=O)[nH]1

C-H: CS(=O)(=O)c1[c]cc(C(N)=O)[nH]1 + hydrogen atom, [H]; 5.236
C-H: CS(=O)(=O)c1c[c]c(C(N)=O)[nH]1 + hydrogen atom, [H]; 5.160
N-H: CS(=O)(=O)c1ccc(C([NH])=O)[nH]1 + hydrogen atom, [H]; 4.845
C-C: CS(=O)(=O)c1cc[c][nH]1 + N[C]=O; 4.794
C-H: [CH2]S(=O)(=O)c1ccc(C(N)=O)[nH]1 + hydrogen atom, [H]; 4.496
C-N: CS(=O)(=O)c1ccc([C]=O)[nH]1 + amino radical, [NH2]; 4.363
N-H: CS(=O)(=O)C1=CC=C(C(N)=O)[N]1 + hydrogen atom, [H]; 4.228
C-S: C[S](=O)=O + NC(=O)c1cc[c][nH]1; 3.847
C-S: methyl radical, [CH3] + NC(=O)c1ccc([S](=O)=O)[nH]1; 3.148

### C#Cc1cc(-c2ccccc2)nc(NC(C)=O)n1

C-H: [C]#Cc1cc(-c2ccccc2)nc(NC(C)=O)n1 + hydrogen atom, [H]; 5.805
C-C: [C]#C + CC(=O)Nc1n[c]cc(-c2ccccc2)n1; 5.759
C-C: C#Cc1c[c]nc(NC(C)=O)n1 + phenyl radical, [c]1ccccc1; 4.998
C-H: C#Cc1[c]c(-c2ccccc2)nc(NC(C)=O)n1 + hydrogen atom, [H]; 4.990
C-H: C#Cc1cc(-c2cc[c]cc2)nc(NC(C)=O)n1 + hydrogen atom, [H]; 4.900
C-N: C#Cc1cc(-c2ccccc2)n[c]n1 + CC([NH])=O; 4.895
C-H: C#Cc1cc(-c2c[c]ccc2)nc(NC(C)=O)n1 + hydrogen atom, [H]; 4.893
C-H: C#Cc1cc(-c2[c]cccc2)nc(NC(C)=O)n1 + hydrogen atom, [H]; 4.850
N-H: C#Cc1cc(-c2ccccc2)nc([N]C(C)=O)n1 + hydrogen atom, [H]; 4.643
C-H: C#Cc1cc(-c2ccccc2)nc(NC([CH2])=O)n1 + hydrogen atom, [H]; 4.247
C-N: C#Cc1cc(-c2ccccc2)nc([NH])n1 + acetyl radical, C[C]=O; 4.012
C-C: C#Cc1cc(-c2ccccc2)nc(N[C]=O)n1 + methyl radical, [CH3]; 3.838

### FC1CCCCC(CC(F)(F)F)C1

C-F: F[C](F)CC1CCCCC(F)C1 + fluorine atom, [F]; 5.495
C-F: fluorine atom, [F] + FC(F)(F)CC1C[CH]CCCC1; 4.867
C-H: FC1CCCCC([CH]C(F)(F)F)C1 + hydrogen atom, [H]; 4.396
C-C: [CH2]C1CCCCC(F)C1 + F[C](F)F; 4.366
C-H: FC1[CH]CCCC(CC(F)(F)F)C1 + hydrogen atom, [H]; 4.238
C-H: FC1C[CH]CCC(CC(F)(F)F)C1 + hydrogen atom, [H]; 4.206
C-H: FC1[CH]C(CC(F)(F)F)CCCC1 + hydrogen atom, [H]; 4.206
C-H: FC1CC[CH]CC(CC(F)(F)F)C1 + hydrogen atom, [H]; 4.175
C-H: F[C]1CCCCC(CC(F)(F)F)C1 + hydrogen atom, [H]; 4.174
C-H: FC1CCC[CH]C(CC(F)(F)F)C1 + hydrogen atom, [H]; 4.159
C-H: FC1CCCC[C](CC(F)(F)F)C1 + hydrogen atom, [H]; 4.031
C-C: FC1C[CH]CCCC1 + [CH2]C(F)(F)F; 3.796